# Bond lengths and angles, computed (isolated molecules, atoms numbered as in the SMILES, hydrogens last)

## C[C@H](c1nnno1)N1[C@@H](Cl)C[C@H](C#N)[C@H]1[N+](=O)[O-]

| bond | length (Å) |
| --- | --- |
| C1-C2 | 1.527 |
| C2-C3 | 1.496 |
| C3:N4 | 1.296 |
| N4:N5 | 1.382 |
| N5:N6 | 1.245 |
| N6:O7 | 1.428 |
| C2-N8 | 1.456 |
| N8-C9 | 1.432 |
| C9-Cl10 | 1.830 |
| C9-C11 | 1.533 |
| C11-C12 | 1.545 |
| C12-C13 | 1.463 |
| C13#N14 | 1.156 |
| C12-C15 | 1.524 |
| C15-N16 | 1.549 |
| N16=O17 | 1.217 |
| N16-O18 | 1.221 |
| O7:C3 | 1.323 |
| C15-N8 | 1.421 |
| C1-H19 | 1.086 |
| C1-H20 | 1.088 |
| C1-H21 | 1.089 |
| C2-H22 | 1.094 |
| C9-H23 | 1.081 |
| C11-H24 | 1.085 |
| C11-H25 | 1.086 |
| C12-H26 | 1.086 |
| C15-H27 | 1.085 |

| angle | value (degrees) |
| --- | --- |
| C1-C2-C3 | 108.2 |
| C1-C2-N8 | 111.8 |
| C3-C2-N8 | 109.6 |
| C2-C3-N4 | 129.3 |
| C2-C3-O7 | 117.4 |
| N4-C3-O7 | 113.2 |
| C3-N4-N5 | 103.8 |
| N4-N5-N6 | 112.3 |
| N5-N6-O7 | 107.0 |
| N6-O7-C3 | 103.7 |
| C2-N8-C9 | 120.0 |
| C2-N8-C15 | 120.4 |
| C9-N8-C15 | 109.4 |
| N8-C9-Cl10 | 112.3 |

## C[C@H](c1nnno1)N1[C@@H](Cl)C[C@@H](C#N)[C@H]1[N+](=O)[O-]

| bond | length (Å) |
| --- | --- |
| C1-C2 | 1.525 |
| C2-C3 | 1.505 |
| C3:N4 | 1.298 |
| N4:N5 | 1.381 |
| N5:N6 | 1.243 |
| N6:O7 | 1.438 |
| C2-N8 | 1.442 |
| N8-C9 | 1.438 |
| C9-Cl10 | 1.793 |
| C9-C11 | 1.518 |
| C11-C12 | 1.533 |
| C12-C13 | 1.458 |
| C13#N14 | 1.156 |
| C12-C15 | 1.536 |
| C15-N16 | 1.535 |
| N16=O17 | 1.217 |
| N16-O18 | 1.220 |
| O7:C3 | 1.319 |
| C15-N8 | 1.417 |
| C1-H19 | 1.087 |
| C1-H20 | 1.087 |
| C1-H21 | 1.090 |
| C2-H22 | 1.092 |
| C9-H23 | 1.091 |
| C11-H24 | 1.085 |
| C11-H25 | 1.087 |
| C12-H26 | 1.091 |
| C15-H27 | 1.086 |

| angle | value (degrees) |
| --- | --- |
| C1-C2-C3 | 111.0 |
| C1-C2-N8 | 112.2 |
| C3-C2-N8 | 110.8 |
| C2-C3-N4 | 126.5 |
| C2-C3-O7 | 120.3 |
| N4-C3-O7 | 113.2 |
| C3-N4-N5 | 103.9 |
| N4-N5-N6 | 112.4 |
| N5-N6-O7 | 106.8 |
| N6-O7-C3 | 103.7 |
| C2-N8-C9 | 118.6 |
| C2-N8-C15 | 120.1 |
| C9-N8-C15 | 112.6 |
| N8-C9-Cl10 | 111.4 |

## C[C@H](c1nnno1)N1[C@@H](Cl)C[C@@H](C#N)[C@@H]1[N+](=O)[O-]

| bond | length (Å) |
| --- | --- |
| C1-C2 | 1.519 |
| C2-C3 | 1.503 |
| C3:N4 | 1.296 |
| N4:N5 | 1.380 |
| N5:N6 | 1.245 |
| N6:O7 | 1.432 |
| C2-N8 | 1.451 |
| N8-C9 | 1.431 |
| C9-Cl10 | 1.812 |
| C9-C11 | 1.526 |
| C11-C12 | 1.539 |
| C12-C13 | 1.464 |
| C13#N14 | 1.156 |
| C12-C15 | 1.534 |
| C15-N16 | 1.556 |
| N16=O17 | 1.219 |
| N16-O18 | 1.217 |
| O7:C3 | 1.322 |
| C15-N8 | 1.397 |
| C1-H19 | 1.088 |
| C1-H20 | 1.089 |
| C1-H21 | 1.088 |
| C2-H22 | 1.090 |
| C9-H23 | 1.087 |
| C11-H24 | 1.084 |
| C11-H25 | 1.088 |
| C12-H26 | 1.088 |
| C15-H27 | 1.085 |

| angle | value (degrees) |
| --- | --- |
| C1-C2-C3 | 112.3 |
| C1-C2-N8 | 112.3 |
| C3-C2-N8 | 110.5 |
| C2-C3-N4 | 126.1 |
| C2-C3-O7 | 120.5 |
| N4-C3-O7 | 113.4 |
| C3-N4-N5 | 103.8 |
| N4-N5-N6 | 112.3 |
| N5-N6-O7 | 106.9 |
| N6-O7-C3 | 103.6 |
| C2-N8-C9 | 119.9 |
| C2-N8-C15 | 124.6 |
| C9-N8-C15 | 113.6 |
| N8-C9-Cl10 | 110.2 |

## CC(C)(C)c1ccc([N+](=O)[O-])cn1

| bond | length (Å) |
| --- | --- |
| C1-C2 | 1.532 |
| C2-C3 | 1.525 |
| C2-C4 | 1.532 |
| C2-C5 | 1.519 |
| C5:C6 | 1.397 |
| C6:C7 | 1.386 |
| C7:C8 | 1.382 |
| C8-N9 | 1.462 |
| N9=O10 | 1.222 |
| N9-O11 | 1.222 |
| C8:C12 | 1.388 |
| C12:N13 | 1.328 |
| N13:C5 | 1.343 |
| C1-H14 | 1.090 |
| C1-H15 | 1.091 |
| C1-H16 | 1.088 |
| C3-H17 | 1.091 |
| C3-H18 | 1.091 |
| C3-H19 | 1.090 |
| C4-H20 | 1.091 |
| C4-H21 | 1.088 |
| C4-H22 | 1.090 |
| C6-H23 | 1.078 |
| C7-H24 | 1.079 |
| C12-H25 | 1.080 |

| angle | value (degrees) |
| --- | --- |
| C1-C2-C3 | 109.2 |
| C1-C2-C4 | 109.4 |
| C1-C2-C5 | 108.3 |
| C3-C2-C4 | 109.2 |
| C3-C2-C5 | 112.3 |
| C4-C2-C5 | 108.4 |
| C2-C5-C6 | 123.1 |
| C2-C5-N13 | 115.2 |
| C6-C5-N13 | 121.7 |
| C5-C6-C7 | 119.7 |
| C6-C7-C8 | 117.4 |
| C7-C8-N9 | 119.9 |
| C7-C8-C12 | 120.4 |
| N9-C8-C12 | 119.7 |

## C[Si](C)(C)[C@H]1O[C@H]1c1ccc(C#N)cc1

| bond | length (Å) |
| --- | --- |
| C1-Si2 | 1.865 |
| Si2-C3 | 1.862 |
| Si2-C4 | 1.867 |
| Si2-C5 | 1.885 |
| C5-O6 | 1.458 |
| O6-C7 | 1.416 |
| C7-C8 | 1.488 |
| C8:C9 | 1.392 |
| C9:C10 | 1.388 |
| C10:C11 | 1.396 |
| C11-C12 | 1.435 |
| C12#N13 | 1.158 |
| C11:C14 | 1.397 |
| C14:C15 | 1.386 |
| C7-C5 | 1.476 |
| C15:C8 | 1.395 |
| C1-H16 | 1.091 |
| C1-H17 | 1.091 |
| C1-H18 | 1.091 |
| C3-H19 | 1.090 |
| C3-H20 | 1.092 |
| C3-H21 | 1.090 |
| C4-H22 | 1.091 |
| C4-H23 | 1.091 |
| C4-H24 | 1.091 |
| C5-H25 | 1.090 |
| C7-H26 | 1.087 |
| C9-H27 | 1.080 |
| C10-H28 | 1.080 |
| C14-H29 | 1.080 |
| C15-H30 | 1.082 |

| angle | value (degrees) |
| --- | --- |
| C1-Si2-C3 | 109.8 |
| C1-Si2-C4 | 110.4 |
| C1-Si2-C5 | 106.2 |
| C3-Si2-C4 | 110.8 |
| C3-Si2-C5 | 112.7 |
| C4-Si2-C5 | 106.7 |
| Si2-C5-O6 | 119.0 |
| Si2-C5-C7 | 127.1 |
| O6-C5-C7 | 57.7 |
| C5-O6-C7 | 61.8 |
| O6-C7-C8 | 116.9 |
| O6-C7-C5 | 60.5 |
| C8-C7-C5 | 122.8 |
| C7-C8-C9 | 120.4 |

## C[Si](C)(C)[C@H]1O[C@@H]1c1ccc(C#N)cc1

| bond | length (Å) |
| --- | --- |
| C1-Si2 | 1.865 |
| Si2-C3 | 1.864 |
| Si2-C4 | 1.863 |
| Si2-C5 | 1.880 |
| C5-O6 | 1.457 |
| O6-C7 | 1.418 |
| C7-C8 | 1.484 |
| C8:C9 | 1.393 |
| C9:C10 | 1.387 |
| C10:C11 | 1.395 |
| C11-C12 | 1.434 |
| C12#N13 | 1.158 |
| C11:C14 | 1.397 |
| C14:C15 | 1.386 |
| C7-C5 | 1.479 |
| C15:C8 | 1.395 |
| C1-H16 | 1.091 |
| C1-H17 | 1.091 |
| C1-H18 | 1.091 |
| C3-H19 | 1.091 |
| C3-H20 | 1.091 |
| C3-H21 | 1.091 |
| C4-H22 | 1.091 |
| C4-H23 | 1.091 |
| C4-H24 | 1.090 |
| C5-H25 | 1.090 |
| C7-H26 | 1.086 |
| C9-H27 | 1.082 |
| C10-H28 | 1.080 |
| C14-H29 | 1.080 |
| C15-H30 | 1.081 |

| angle | value (degrees) |
| --- | --- |
| C1-Si2-C3 | 111.4 |
| C1-Si2-C4 | 110.9 |
| C1-Si2-C5 | 108.4 |
| C3-Si2-C4 | 110.6 |
| C3-Si2-C5 | 107.8 |
| C4-Si2-C5 | 107.5 |
| Si2-C5-O6 | 114.7 |
| Si2-C5-C7 | 122.7 |
| O6-C5-C7 | 57.7 |
| C5-O6-C7 | 61.9 |
| O6-C7-C8 | 116.6 |
| O6-C7-C5 | 60.3 |
| C8-C7-C5 | 120.8 |
| C7-C8-C9 | 119.8 |